**Proton affinities of COCNC(=O)C(N)CO (computed, isolated molecules, 298.15 K, from a machine-learned potential, ±0.5 kcal/mol)**

ion formed,atom,proton affinity (kcal/mol)
COCNC(=O)C([NH3+])CO,N,221.2
COCNC(=[OH+])C(N)CO,O,220.0